# Computed reaction enthalpies from bond strengths (gas phase, 298.15 K, bond dissociation enthalpies in kJ/mol, ±1.8 kJ/mol)

COC(O)C(C)=O + hydrogen, [H][H] -> water, O + COCC(C)=O: ΔH -43.3 kJ/mol
  broken: O-C in COC(O)C(C)=O 369.9, H-H in hydrogen, [H][H] 435.4
  formed: O-H in water, O 496.4, C-H in COCC(C)=O 352.2